## Calculated reaction enthalpies from bond strengths (isolated molecules, 298.15 K, bond dissociation enthalpies in kJ/mol, ±2 kJ/mol)

COCCCCCS + N -> COCCCCN + CS; broken C-C in COCCCCCS 348, N-H in N 449; formed C-N in COCCCCN 357, C-H in CS 397; ΔH 797 - 754 = 43 kJ/mol

CC(=O)CN(C)C(=O)CC(=O)O + Br -> CC(=O)CN(C)C(=O)CBr + O=CO; broken C-C in CC(=O)CN(C)C(=O)CC(=O)O 377, Br-H in Br 365; formed C-Br in CC(=O)CN(C)C(=O)CBr 273, C-H in O=CO 412; ΔH 742 - 685 = 57 kJ/mol

C=CC(C)CCS(C)(=O)=O + O -> CC(O)CCS(C)(=O)=O + C=C; broken C-C in C=CC(C)CCS(C)(=O)=O 419, O-H in O 496; formed C-O in CC(O)CCS(C)(=O)=O 410, C-H in C=C 462; ΔH 915 - 872 = 43 kJ/mol

C=CCC(N)CN(C)C + [H][H] -> CN(C)C + C=CCCN; broken C-C in C=CCC(N)CN(C)C 313, H-H in [H][H] 435; formed C-H in CN(C)C 387, C-H in C=CCCN 383; ΔH 748 - 770 = -22 kJ/mol

CC#CC(C)OC(C)=O + [H][H] -> CC#CC(C)O + CC=O; broken O-C in CC#CC(C)OC(C)=O 422, H-H in [H][H] 435; formed O-H in CC#CC(C)O 449, C-H in CC=O 373; ΔH 857 - 822 = 35 kJ/mol